Calculated positions (Å) and forces (eV/Å, ±0.009), one bond to hydrogen stretched or pressed. Atoms in the order of the SMILES, hydrogens last

molecule,bond,relaxed length (Å),length (Å),"force on H, away from its neighbour (eV/Å)",energy above the relaxed shape (eV)
Fc1ccc([C@H]2CC[C@@H](Br)C2)cc1,C6–H16,1.092,1.004,3.648,0.146

# Fc1ccc([C@H]2CC[C@@H](Br)C2)cc1

25
positions, forces
F 1.686 0.765 4.528 -0.007 0.000 -0.002
C 1.176 0.422 3.332 -0.009 -0.008 -0.005
C 0.507 -0.780 3.209 0.026 0.009 0.035
C -0.010 -1.124 1.963 -0.033 -0.033 -0.026
C 0.135 -0.286 0.861 0.047 0.106 -0.047
C -0.435 -0.668 -0.479 1.353 3.177 -0.273
C -1.556 0.266 -0.974 0.009 0.051 -0.006
C -1.508 0.120 -2.490 -0.012 0.005 0.004
C -0.017 0.103 -2.789 0.011 -0.004 -0.027
Br 0.666 1.949 -2.808 -0.001 -0.002 0.000
C 0.604 -0.689 -1.637 0.011 0.057 0.015
C 0.817 0.923 1.029 0.004 -0.003 0.033
C 1.342 1.285 2.263 -0.006 -0.009 -0.011
H 0.401 -1.426 4.068 -0.003 0.007 -0.008
H -0.534 -2.065 1.852 0.007 0.012 0.003
H -0.820 -1.591 -0.392 -1.395 -3.357 0.305
H -1.334 1.296 -0.695 -0.007 0.016 -0.004
H -2.523 0.004 -0.547 -0.003 -0.003 0.009
H -1.914 -0.854 -2.782 0.000 -0.006 -0.006
H -2.047 0.891 -3.035 0.006 -0.004 0.000
H 0.240 -0.272 -3.773 -0.006 0.008 0.011
H 0.778 -1.714 -1.967 -0.008 -0.016 -0.004
H 1.565 -0.281 -1.336 0.013 -0.003 -0.006
H 0.945 1.589 0.185 -0.002 -0.008 0.006
H 1.872 2.215 2.402 0.005 0.006 0.006